Bonds broken and formed (calculated, isolated molecules, 298.15 K, bond dissociation enthalpies in kcal/mol, ±0.5 kcal/mol)

Cn1cnc2c1CCO2 + Cl -> Cn1cnc2c1C(Cl)CO2 + [H][H]: ΔH 12.2 kcal/mol
  broken: C-H in Cn1cnc2c1CCO2 81.6, Cl-H in Cl 103.0
  formed: C-Cl in Cn1cnc2c1C(Cl)CO2 68.3, H-H in [H][H] 104.1

CC(=O)COC(=O)C(N)C1CC1 + O -> CC(=O)O + COC(=O)C(N)C1CC1: ΔH -8.3 kcal/mol
  broken: C-C in CC(=O)COC(=O)C(N)C1CC1 81.9, O-H in O 118.6
  formed: C-O in CC(=O)O 109.3, C-H in COC(=O)C(N)C1CC1 99.5